Bond dissociation enthalpies (calculated, gas phase, 298.15 K, ±0.02 eV)

**CS(=O)(=O)CC(O)CC(N)=O**

bond	radicals formed	bond dissociation enthalpy (eV)
C-S	methyl radical ([CH3]) + NC(=O)CC(O)C[S](=O)=O	3.133
C-S	C[S](=O)=O + [CH2]C(O)CC(N)=O	3.264
C-C	CS(=O)(=O)C[CH]O + [CH2]C(N)=O	3.660
C-H	CS(=O)(=O)C[C](O)CC(N)=O + hydrogen atom ([H])	3.903
C-C	[CH2]S(C)(=O)=O + NC(=O)C[CH]O	3.959
C-C	[CH2]C(O)CS(C)(=O)=O + N[C]=O	3.991
C-O	CS(=O)(=O)C[CH]CC(N)=O + hydroxyl radical ([OH])	4.155
C-H	CS(=O)(=O)CC(O)[CH]C(N)=O + hydrogen atom ([H])	4.210
C-H	CS(=O)(=O)[CH]C(O)CC(N)=O + hydrogen atom ([H])	4.407
C-N	CS(=O)(=O)CC(O)C[C]=O + amino radical ([NH2])	4.424
C-H	[CH2]S(=O)(=O)CC(O)CC(N)=O + hydrogen atom ([H])	4.576
O-H	CS(=O)(=O)CC([O])CC(N)=O + hydrogen atom ([H])	4.731
N-H	CS(=O)(=O)CC(O)CC([NH])=O + hydrogen atom ([H])	4.960

**CS(=O)(=O)CC(O)CC1CC1**

bond	radicals formed	bond dissociation enthalpy (eV)
C-S	methyl radical ([CH3]) + O=[S](=O)CC(O)CC1CC1	3.136
C-S	C[S](=O)=O + [CH2]C(O)CC1CC1	3.234
C-C	CS(=O)(=O)C[CH]O + [CH2]C1CC1	3.539
C-C	[CH2]S(C)(=O)=O + O[CH]CC1CC1	3.954
C-H	CS(=O)(=O)C[C](O)CC1CC1 + hydrogen atom ([H])	3.971
C-O	CS(=O)(=O)C[CH]CC1CC1 + hydroxyl radical ([OH])	4.151
C-H	CS(=O)(=O)CC(O)[CH]C1CC1 + hydrogen atom ([H])	4.256
C-C	[CH2]C(O)CS(C)(=O)=O + [CH]1CC1	4.340
C-H	CS(=O)(=O)[CH]C(O)CC1CC1 + hydrogen atom ([H])	4.431
C-H	[CH2]S(=O)(=O)CC(O)CC1CC1 + hydrogen atom ([H])	4.530
C-H	CS(=O)(=O)CC(O)C[C]1CC1 + hydrogen atom ([H])	4.594
O-H	CS(=O)(=O)CC([O])CC1CC1 + hydrogen atom ([H])	4.694
C-H	CS(=O)(=O)CC(O)CC1[CH]C1 + hydrogen atom ([H])	4.722

**CS(=O)(=O)CC(O)CCN**

bond	radicals formed	bond dissociation enthalpy (eV)
C-S	methyl radical ([CH3]) + NCCC(O)C[S](=O)=O	3.150
C-S	C[S](=O)=O + [CH2]C(O)CCN	3.244
C-C	[CH2]C(O)CS(C)(=O)=O + [CH2]N	3.756
C-C	CS(=O)(=O)C[CH]O + [CH2]CN	3.791
C-N	[CH2]CC(O)CS(C)(=O)=O + amino radical ([NH2])	3.828
C-H	CS(=O)(=O)C[C](O)CCN + hydrogen atom ([H])	3.892
C-C	[CH2]S(C)(=O)=O + NCC[CH]O	3.901
C-H	CS(=O)(=O)CC(O)C[CH]N + hydrogen atom ([H])	4.038
C-O	CS(=O)(=O)C[CH]CCN + hydroxyl radical ([OH])	4.142
N-H	CS(=O)(=O)CC(O)CC[NH] + hydrogen atom ([H])	4.370
C-H	CS(=O)(=O)CC(O)[CH]CN + hydrogen atom ([H])	4.402
C-H	CS(=O)(=O)[CH]C(O)CCN + hydrogen atom ([H])	4.434
C-H	[CH2]S(=O)(=O)CC(O)CCN + hydrogen atom ([H])	4.522
O-H	CS(=O)(=O)CC([O])CCN + hydrogen atom ([H])	4.793